Deprotonation enthalpies, computed (isolated molecules, 298.15 K, ±0.02 eV)

NCC(N)CC=O

ion formed: atom; deprotonation enthalpy (eV)
NCC(N)[CH-]C=O: C; 15.573
[NH-]C(CN)CC=O: N; 16.583

NCCC(N)CC=O

NCCC(N)[CH-]C=O: C; 15.510
[NH-]C(CC=O)CCN: N; 16.589
[NH-]CCC(N)CC=O: N; 16.618

O=CCC(F)CO

O=C[CH-]C(F)CO: C; 14.947

O=CCCCC1CCC1

O=C[CH-]CCC1CCC1: C; 15.658

O=CCCCCC(=O)O

O=CCCCCC(=O)[O-]: O; 14.766
O=CCCC[CH-]C(=O)O: C; 15.685